Reaction thermochemistry, calculated (isolated molecules, 298.15 K, ±4 kJ/mol)

reaction,ΔH (kJ/mol),ΔG (kJ/mol),log10 K
C#CCNS(=O)(=O)c1cccc(SC)c1 + O[N+](=O)[O-] (nitric acid) -> C#CCNS(=O)(=O)c1ccc([N+](=O)[O-])c(SC)c1 + O (water),-96.4,-90.7,15.9
C#CCNS(=O)(=O)c1cccc(SC)c1 + C (methane) -> C#CC (propyne) + CNS(=O)(=O)c1cccc(SC)c1,4.8,-2.9,0.5
C#CCNS(=O)(=O)c1cccc(SC)c1 + ClCl (chlorine) -> C#CC(Cl)NS(=O)(=O)c1cccc(SC)c1 + Cl (hydrogen chloride),-109.8,-106.5,18.7
C#CCNS(=O)(=O)c1cccc(SC)c1 + O[N+](=O)[O-] (nitric acid) -> C#CCNS(=O)(=O)c1cc(SC)ccc1[N+](=O)[O-] + O (water),-106.6,-98.2,17.2
C#CCNS(=O)(=O)c1cccc(SC)c1 + C (methane) -> C#C (acetylene) + CCNS(=O)(=O)c1cccc(SC)c1,17.8,16.0,-2.8
C#CCNS(=O)(=O)c1cccc(SC)c1 + OO (hydrogen peroxide) -> C#CCNS(=O)(=O)c1cccc(S(C)=O)c1 + O (water),-208.3,-202.3,35.4
C#CCNS(=O)(=O)c1cccc(SC)c1 + ClCl (chlorine) -> C#CCNS(=O)(=O)c1cccc(SCCl)c1 + Cl (hydrogen chloride),-101.6,-99.6,17.5
C#CCNS(=O)(=O)c1cccc(SC)c1 + [H][H] (hydrogen) -> C=CCNS(=O)(=O)c1cccc(SC)c1,-176.4,-140.3,24.6
COC(=O)CC(=O)c1cccc(OC(C)=O)c1 + CN (methylamine) -> CN=C(CC(=O)OC)c1cccc(OC(C)=O)c1 + O (water),-6.8,-0.7,0.1
COC(=O)CC(=O)c1cccc(OC(C)=O)c1 + CO (methanol) -> COC(=O)CC(O)(OC)c1cccc(OC(C)=O)c1,-43.1,12.6,-2.2
COC(=O)CC(=O)c1cccc(OC(C)=O)c1 + [H][H] (hydrogen) -> COC(=O)CC(O)c1cccc(OC(C)=O)c1,-73.5,-33.2,5.8
COC(=O)CC(=O)c1cccc(OC(C)=O)c1 + O (water) -> COC(=O)CC(O)(O)c1cccc(OC(C)=O)c1,-33.5,16.6,-2.9
COC(=O)CC(=O)c1cccc(OC(C)=O)c1 + NO (hydroxylamine) -> COC(=O)CC(=NO)c1cccc(OC(C)=O)c1 + O (water),-49.2,-41.9,7.3
COC(=O)CC(=O)c1cccc(OC(C)=O)c1 + C#N (hydrogen cyanide) -> COC(=O)CC(O)(C#N)c1cccc(OC(C)=O)c1,-48.9,-0.1,0.0
COC(=O)CC(=O)c1cccc(OC(C)=O)c1 + O (water) -> CC(=O)O (acetic acid) + COC(=O)CC(=O)c1cccc(O)c1,-11.6,-17.7,3.1
COC(=O)CC(=O)c1cccc(OC(C)=O)c1 + O[N+](=O)[O-] (nitric acid) -> COC(=O)CC(=O)c1ccc([N+](=O)[O-])c(OC(C)=O)c1 + O (water),-103.9,-95.3,16.7
CN(C)c1ccc2cc(S)oc2c1 + ClCl (chlorine) -> CN(C)c1cc2oc(S)cc2cc1Cl + Cl (hydrogen chloride),-112.9,-108.4,19.0
CN(C)c1ccc2cc(S)oc2c1 + ClCl (chlorine) -> CN(CCl)c1ccc2cc(S)oc2c1 + Cl (hydrogen chloride),-138.5,-135.8,23.8
CN(C)c1ccc2cc(S)oc2c1 + ClCl (chlorine) -> CN(C)c1ccc2c(Cl)c(S)oc2c1 + Cl (hydrogen chloride),-112.2,-111.3,19.5
CN(C)c1ccc2cc(S)oc2c1 + O[N+](=O)[O-] (nitric acid) -> CN(C)c1ccc2c([N+](=O)[O-])c(S)oc2c1 + O (water),-126.8,-118.6,20.8
CN(C)c1ccc2cc(S)oc2c1 + O[N+](=O)[O-] (nitric acid) -> CN(C)c1ccc2cc(S)oc2c1[N+](=O)[O-] + O (water),-88.3,-82.0,14.4
NC1CC(c2ccccc2)CO1 + O[N+](=O)[O-] (nitric acid) -> NC1CC(c2ccccc2[N+](=O)[O-])CO1 + O (water),-114.2,-107.4,18.8
NC1CC(c2ccccc2)CO1 + ClCl (chlorine) -> NC1CC(c2cccc(Cl)c2)CO1 + Cl (hydrogen chloride),-124.1,-121.6,21.3
NC1CC(c2ccccc2)CO1 + ClCl (chlorine) -> NC1CC(c2ccccc2)C(Cl)O1 + Cl (hydrogen chloride),-150.2,-147.3,25.8
NC1CC(c2ccccc2)CO1 + ClCl (chlorine) -> NC1CC(c2ccc(Cl)cc2)CO1 + Cl (hydrogen chloride),-123.4,-121.2,21.2
NC1CC(c2ccccc2)CO1 + O[N+](=O)[O-] (nitric acid) -> NC1CC(c2cccc([N+](=O)[O-])c2)CO1 + O (water),-128.4,-123.4,21.6
NC1CC(c2ccccc2)CO1 + ClCl (chlorine) -> NC1(Cl)CC(c2ccccc2)CO1 + Cl (hydrogen chloride),-150.8,-148.3,26.0
NCc1cnccc1CCC1SCOC2CSCCC21 + OO (hydrogen peroxide) -> NCc1cnccc1CCC1SCOC2CS(=O)CCC21 + O (water),-227.1,-221.7,38.8
NCc1cnccc1CCC1SCOC2CSCCC21 + ClCl (chlorine) -> NCc1cncc(Cl)c1CCC1SCOC2CSCCC21 + Cl (hydrogen chloride),-103.9,-103.1,18.1
NCc1cnccc1CCC1SCOC2CSCCC21 + ClCl (chlorine) -> NCc1cnccc1CCC1(Cl)SCOC2CSCCC21 + Cl (hydrogen chloride),-114.7,-111.5,19.5
NCc1cnccc1CCC1SCOC2CSCCC21 + ClCl (chlorine) -> NCc1cnccc1CCC1SCOC2CSCCC21Cl + Cl (hydrogen chloride),-121.4,-117.1,20.5
NCc1cnccc1CCC1SCOC2CSCCC21 + O[N+](=O)[O-] (nitric acid) -> NCc1cnc([N+](=O)[O-])cc1CCC1SCOC2CSCCC21 + O (water),-112.6,-107.4,18.8
NCc1cnccc1CCC1SCOC2CSCCC21 + OO (hydrogen peroxide) -> NCc1cnccc1CCC1C2CCSCC2OCS1=O + O (water),-196.4,-191.8,33.6
NCc1cnccc1CCC1SCOC2CSCCC21 + C (methane) -> CC1SCOC2CSCCC21 + CCc1ccncc1CN,12.9,-1.8,0.3
NCc1cnccc1CCC1SCOC2CSCCC21 + C (methane) -> CN (methylamine) + Cc1cnccc1CCC1SCOC2CSCCC21,16.4,5.0,-0.9